**Computed reaction enthalpies from bond strengths (gas phase, 298.15 K, bond dissociation enthalpies in kJ/mol, from a machine-learned potential, ±2 kJ/mol)**

O=C(CF)CCc1ccccc1 + hydrogen peroxide (OO) -> phenol (Oc1ccccc1) + O=C(CF)CCO
Broken: C-C in O=C(CF)CCc1ccccc1 429, O-O in hydrogen peroxide (OO) 210
Formed: C-O in phenol (Oc1ccccc1) 466, C-O in O=C(CF)CCO 401
ΔH = 639 - 867 = -228 kJ/mol

O=C(CO)CC(F)(F)F + hydrogen fluoride (F) -> O=C(CF)CC(F)(F)F + water (O)
Broken: C-O in O=C(CO)CC(F)(F)F 372, F-H in hydrogen fluoride (F) 570
Formed: C-F in O=C(CF)CC(F)(F)F 431, O-H in water (O) 496
ΔH = 942 - 927 = 15 kJ/mol

O=C(CO)CS + chloromethane (CCl) -> COCC(=O)CS + hydrogen chloride (Cl)
Broken: O-H in O=C(CO)CS 447, C-Cl in chloromethane (CCl) 350
Formed: O-C in COCC(=O)CS 347, H-Cl in hydrogen chloride (Cl) 431
ΔH = 797 - 778 = 19 kJ/mol